## Tautomers (computed, gas phase, 298.15 K, ±0.3 kcal/mol)

tautomer A,tautomer B,ΔH (A to B) (kcal/mol),ΔG (A to B) (kcal/mol),B at equilibrium (%)
CN(C)C(O)=CBr,CN(C)C(=O)CBr,-20.3,-21.2,>99